## Reaction energies (calculated, isolated molecules, 298.15 K, machine-learned potential, ±0.02 eV)

| reaction | type | reaction enthalpy (eV) | ΔG (eV) |
| --- | --- | --- | --- |
| ONC1CC(Cl)N1 = ONC1C=CN1 + Cl | loss of hydrogen chloride | 1.029 | 0.568 |